Computed enthalpies of isomers (isolated molecules, 298.15 K)

C14H17FO3 (±0.8 kcal/mol)

isomer	enthalpy above the lowest of these (kcal/mol)
Oc1cccc(F)c1O[C@H]1CC[C@H]2CC[C@H]2OC1	46.8
CC(C)(C)CC(=O)OC(=O)Cc1ccc(F)cc1	0.0

C16H29N5OS (±0.3 kcal/mol)

isomer	enthalpy above the lowest of these (kcal/mol)
CN(C)CN(C)[C@H]1OCC[C@@H]2S[C@H](NCc3c[nH]cn3)CC[C@@H]12	7.1
CN(C)CN(C)[C@H]1OCC[C@@H]2S[C@H](NCc3c[nH]cn3)CC[C@H]12	6.2
CN(C)CN(C)[C@H]1OCC[C@H]2S[C@@H](NCc3c[nH]cn3)CC[C@H]21	4.4
CN(C)CN(C)[C@H]1OCC[C@H]2S[C@@H](NCc3c[nH]cn3)CC[C@@H]21	0.0